Tautomeric equilibria (calculated, gas phase, 298.15 K, ±2 kJ/mol)

{"tautomer_a": "CSCC=CC(=O)CN", "tautomer_b": "CSCC=CC(O)C=N", "delta_h_a_to_b_kj_per_mol": 38.6, "delta_g_a_to_b_kj_per_mol": 41.9, "b_at_equilibrium": "<1"}
{"tautomer_a": "CSCC=CC(=O)CN", "tautomer_b": "CSCC=CC(O)=CN", "delta_h_a_to_b_kj_per_mol": 18.7, "delta_g_a_to_b_kj_per_mol": 21.6, "b_at_equilibrium": "<1"}
{"tautomer_a": "CSCC=CC(=O)CNC(C)=O", "tautomer_b": "CSCC=CC(O)=CN=C(C)O", "delta_h_a_to_b_kj_per_mol": 67.4, "delta_g_a_to_b_kj_per_mol": 70.4, "b_at_equilibrium": "<1"}
{"tautomer_a": "CSCC=CC(=O)CNC(C)=O", "tautomer_b": "CSCC=CC(O)=CNC(C)=O", "delta_h_a_to_b_kj_per_mol": 20.7, "delta_g_a_to_b_kj_per_mol": 26.0, "b_at_equilibrium": "<1"}
{"tautomer_a": "CSCC=CC(=O)CNC(C)=O", "tautomer_b": "CSCCCC(=O)C=NC(C)=O", "delta_h_a_to_b_kj_per_mol": 36.8, "delta_g_a_to_b_kj_per_mol": 42.5, "b_at_equilibrium": "<1"}
{"tautomer_a": "CSCC=CC(=O)CNC(C)=O", "tautomer_b": "C=C(O)NC=C(O)C=CCSC", "delta_h_a_to_b_kj_per_mol": 133.0, "delta_g_a_to_b_kj_per_mol": 139.2, "b_at_equilibrium": "<1"}